Computed geometry and vibrations (gas phase, Å, at the energy minimum)

C=C(C)[C@H](CC(C)=O)N=O, C7H11NO2:

Harmonic vibrations (cm^-1): 45, 64, 79, 121, 146, 148, 188, 227, 293, 314, 341, 416, 477, 496, 535, 596, 626, 723, 801, 832, 901, 905, 924, 968, 1004, 1018, 1057, 1071, 1140, 1192, 1197, 1232, 1284, 1332, 1392, 1412, 1418, 1450, 1460, 1474, 1486, 1487, 1506, 1595, 1706, 1777, 3034, 3036, 3043, 3052, 3103, 3107, 3114, 3135, 3156, 3166, 3243
Zero-point energy: 448.9 kJ/mol
Entropy at 298.15 K (vibrations below 60 cm^-1 counted as 60): 441.4 J/(mol K)
Rotational constants (GHz): 2.361, 0.812, 0.754

21
C7H11NO2
H 2.804 -0.351 2.084
C -0.472 0.420 -0.036
H -3.613 -0.133 -1.416
C -1.471 -1.594 -1.107
H 0.907 -1.143 0.529
H -0.569 -2.165 -0.943
C -1.587 -0.319 -0.734
C 1.968 0.725 0.460
C 0.895 -0.220 -0.050
H 1.156 -0.475 -1.080
H -3.213 0.873 -0.015
C -2.838 0.476 -0.958
H -0.405 1.433 -0.446
O 1.879 1.920 0.288
H 3.907 0.840 1.350
H -2.291 -2.097 -1.600
C 3.145 0.094 1.148
N -0.967 0.674 1.371
O -0.155 0.423 2.224
H -2.635 1.329 -1.608
H 3.555 -0.710 0.536

C=C(C)[C@H](CN(C)C)N=O, C7H14N2O:

Harmonic vibrations (cm^-1): 48, 65, 76, 93, 140, 204, 240, 245, 264, 287, 328, 352, 394, 419, 471, 506, 529, 628, 721, 823, 865, 922, 948, 961, 1004, 1052, 1069, 1072, 1081, 1099, 1126, 1181, 1217, 1286, 1303, 1313, 1316, 1364, 1405, 1410, 1444, 1457, 1471, 1490, 1494, 1496, 1504, 1510, 1514, 1519, 1586, 1704, 2929, 2941, 2947, 3038, 3064, 3078, 3081, 3089, 3106, 3127, 3132, 3134, 3144, 3233
Zero-point energy: 544.7 kJ/mol
Entropy at 298.15 K (vibrations below 60 cm^-1 counted as 60): 448.6 J/(mol K)
Rotational constants (GHz): 1.595, 0.951, 0.791

24
C7H14N2O
H -0.208 2.847 -2.080
H 0.582 -1.703 2.718
N 0.287 -0.165 1.273
H -1.795 -0.140 -0.736
O -1.858 -1.876 -2.257
H 1.843 1.598 -2.190
C -0.024 0.837 -1.472
H 2.012 -1.230 1.777
H -1.461 0.988 1.200
H -1.554 -0.396 2.314
C -0.703 1.961 -1.708
C -0.757 -0.376 -0.968
H -0.718 -1.890 0.554
H -0.591 1.037 2.729
C 1.450 0.707 -1.704
H -1.768 2.021 -1.530
C 1.108 -0.854 2.254
H 1.395 -0.159 3.040
H 1.966 0.572 -0.754
H 0.855 -1.538 -0.168
N -0.768 -1.395 -2.069
C -0.895 0.389 1.909
H 1.667 -0.157 -2.332
C -0.063 -1.076 0.202

C=C(C)[C@H](CN)N=O, C5H10N2O:

Harmonic vibrations (cm^-1): 51, 86, 109, 172, 197, 218, 277, 320, 354, 474, 478, 528, 558, 721, 813, 852, 884, 926, 984, 988, 1018, 1055, 1073, 1130, 1179, 1291, 1310, 1328, 1372, 1399, 1418, 1457, 1486, 1496, 1506, 1574, 1672, 1702, 3039, 3054, 3058, 3104, 3110, 3135, 3145, 3236, 3512, 3596
Zero-point energy: 397.4 kJ/mol
Entropy at 298.15 K (vibrations below 60 cm^-1 counted as 60): 397.3 J/(mol K)
Rotational constants (GHz): 2.757, 1.461, 1.231

18
C5H10N2O
C 0.290 1.307 0.549
H -1.112 -1.596 1.374
C 0.249 -1.118 -0.211
H 1.109 -1.369 -2.121
H 0.499 -1.163 1.922
H -0.975 2.882 0.230
H 1.260 -2.805 -0.966
C -0.052 -1.691 1.142
H 1.368 1.166 0.641
N 0.019 2.697 0.246
C 0.907 -1.800 -1.151
O -2.198 0.993 -1.291
H 0.087 0.607 -1.493
C -0.212 0.285 -0.494
H -0.149 1.073 1.519
H 0.225 -2.742 1.183
H 0.379 2.944 -0.666
N -1.695 0.330 -0.414